Conformers, computed (isolated molecules, atoms numbered as in the SMILES, hydrogens last, machine-learned potential, ±0.4 kJ/mol)

CCc1ncnc(C(C)(C)CCO)n1:

{"conformer": "1", "shape": "C1-C2-C3-N4 92°; N6-C7-C8-C9 -59°; C7-C8-C11-C12 82°; C8-C11-C12-O13 -58°; C11-C12-O13-H31 -24°; hydrogen bond O13-H···N14 1.95 Å", "delta_e_kj_per_mol": 0.00}
{"conformer": "2", "shape": "C1-C2-C3-N4 90°; N6-C7-C8-C9 97°; C7-C8-C11-C12 -75°; C8-C11-C12-O13 55°; C11-C12-O13-H31 41°; hydrogen bond O13-H···N6 2.19 Å", "delta_e_kj_per_mol": 1.26}
{"conformer": "3", "shape": "C1-C2-C3-N4 84°; N6-C7-C8-C9 131°; C7-C8-C11-C12 79°; C8-C11-C12-O13 -54°; C11-C12-O13-H31 -35°; hydrogen bond O13-H···N6 2.05 Å", "delta_e_kj_per_mol": 1.32}
{"conformer": "4", "shape": "C1-C2-C3-N4 -73°; N6-C7-C8-C9 41°; C7-C8-C11-C12 39°; C8-C11-C12-O13 58°; C11-C12-O13-H31 -74°; hydrogen bond O13-H···N6 2.07 Å", "delta_e_kj_per_mol": 3.28}
{"conformer": "5", "shape": "C1-C2-C3-N4 75°; N6-C7-C8-C9 -153°; C7-C8-C11-C12 -77°; C8-C11-C12-O13 67°; C11-C12-O13-H31 -63°; hydrogen bond O13-H···N6 2.03 Å", "delta_e_kj_per_mol": 3.49}

CCc1ncnc2c(S(N)(=O)=O)cccc12:

{"conformer": "1", "shape": "C1-C2-C3-N4 97°; C7-C8-S9-N10 51°; C8-S9-N10-H23 73°; hydrogen bond N10-H···N6 2.21 Å", "delta_e_kj_per_mol": 0.00}
{"conformer": "2", "shape": "C1-C2-C3-N4 -96°; C7-C8-S9-N10 56°; C8-S9-N10-H23 -84°", "delta_e_kj_per_mol": 5.38}
{"conformer": "3", "shape": "C1-C2-C3-N4 97°; C7-C8-S9-N10 57°; C8-S9-N10-H23 -83°", "delta_e_kj_per_mol": 5.39}
{"conformer": "4", "shape": "C1-C2-C3-N4 2°; C7-C8-S9-N10 56°; C8-S9-N10-H23 -84°", "delta_e_kj_per_mol": 5.75}

CCc1ncnc2ncccc12:

{"conformer": "1", "shape": "C1-C2-C3-N4 -96°", "delta_e_kj_per_mol": 0.00}
{"conformer": "2", "shape": "C1-C2-C3-N4 1°", "delta_e_kj_per_mol": 0.31}

CCc1ncncc1C(=O)OCNO:

{"conformer": "1", "shape": "C1-C2-C3-N4 86°; C7-C8-C9-O10 -158°; C8-C9-O11-C12 -177°; C9-O11-C12-N13 70°; O11-C12-N13-O14 55°", "delta_e_kj_per_mol": 0.00}
{"conformer": "2", "shape": "C1-C2-C3-N4 13°; C7-C8-C9-O10 -25°; C8-C9-O11-C12 177°; C9-O11-C12-N13 -69°; O11-C12-N13-O14 -54°", "delta_e_kj_per_mol": 4.62}
{"conformer": "3", "shape": "C1-C2-C3-N4 -103°; C7-C8-C9-O10 -155°; C8-C9-O11-C12 172°; C9-O11-C12-N13 -104°; O11-C12-N13-O14 59°", "delta_e_kj_per_mol": 7.15}
{"conformer": "4", "shape": "C1-C2-C3-N4 98°; C7-C8-C9-O10 173°; C8-C9-O11-C12 178°; C9-O11-C12-N13 -178°; O11-C12-N13-O14 62°", "delta_e_kj_per_mol": 7.43}
{"conformer": "5", "shape": "C1-C2-C3-N4 100°; C7-C8-C9-O10 167°; C8-C9-O11-C12 177°; C9-O11-C12-N13 -180°; O11-C12-N13-O14 62°", "delta_e_kj_per_mol": 7.51}